Conformers of C[Si](C)(C)[C@H]1C=CCC[C@H]1B(O)O, calculated (gas phase, atoms numbered as in the SMILES, hydrogens last, ±0.4 kJ/mol)

| conformer | shape | energy above the lowest (kJ/mol) |
| --- | --- | --- |
| 1 | C1-Si2-C5-C6 -175°; C9-C10-B11-O12 -102°; C10-B11-O12-H31 178°; C10-B11-O13-H32 3° | 0.00 |
| 2 | C1-Si2-C5-C6 120°; C9-C10-B11-O12 -20°; C10-B11-O12-H31 4°; C10-B11-O13-H32 177° | 8.30 |
| 3 | C1-Si2-C5-C6 50°; C9-C10-B11-O12 14°; C10-B11-O12-H31 -2°; C10-B11-O13-H32 1° | 11.80 |
| 4 | C1-Si2-C5-C6 47°; C9-C10-B11-O12 -162°; C10-B11-O12-H31 -178°; C10-B11-O13-H32 -180° | 15.62 |